Calculated vibrations (isolated molecules, harmonic)

CC(=O)CNc1ccnc(O)c1, C8H10N2O2:

Frequencies (harmonic, cm-1): 27, 37, 83, 92, 142, 211, 226, 237, 303, 407, 456, 462, 490, 515, 526, 565, 579, 631, 673, 749, 797, 811, 833, 862, 882, 970, 982, 1002, 1023, 1094, 1125, 1172, 1195, 1214, 1255, 1273, 1279, 1334, 1376, 1397, 1410, 1473, 1483, 1487, 1504, 1514, 1564, 1629, 1676, 1782, 2979, 3022, 3048, 3119, 3169, 3180, 3202, 3223, 3605, 3790
Zero-point energy: 461 kJ/mol
Entropy at 298.15 K (vibrations below 60 cm^-1 counted as 60): 447.2 J/(mol K)
Rotational constants (GHz): 2.337, 0.427, 0.364

CC(=O)COC(=O)[C@H]([C@H](O)/C=N/O)[C@]1(OC2CCC2)CCCSC1, C16H25NO6S:

Frequencies (harmonic, cm-1): 24, 34, 39, 44, 51, 63, 69, 78, 91, 98, 104, 130, 134, 155, 170, 187, 197, 219, 248, 254, 258, 282, 285, 294, 303, 320, 350, 352, 376, 402, 404, 424, 449, 462, 472, 477, 538, 562, 585, 593, 635, 661, 688, 730, 759, 771, 785, 795, 820, 839, 862, 867, 880, 907, 919, 929, 931, 952, 956, 967, 969, 978, 994, 1010, 1039, 1062, 1075, 1076, 1092, 1097, 1105, 1110, 1114, 1149, 1151, 1168, 1186, 1197, 1205, 1226, 1232, 1250, 1251, 1255, 1260, 1263, 1268, 1279, 1290, 1301, 1303, 1312, 1325, 1342, 1363, 1385, 1387, 1394, 1396, 1399, 1410, 1415, 1456, 1464, 1471, 1475, 1475, 1480, 1486, 1490, 1499, 1512, 1516, 1697, 1791, 1806, 3024, 3033, 3036, 3039, 3043, 3050, 3058, 3064, 3069, 3070, 3074, 3089, 3107, 3113, 3114, 3118, 3120, 3120, 3124, 3132, 3142, 3166, 3183, 3835, 3843
Zero-point energy: 1069 kJ/mol
Entropy at 298.15 K (vibrations below 60 cm^-1 counted as 60): 713.8 J/(mol K)
Rotational constants (GHz): 0.231, 0.187, 0.176